## Heats of reaction, calculated (gas phase, 298.15 K, from a machine-learned potential, ±3 kJ/mol)

| reaction | type | ΔH (kJ/mol) |
| --- | --- | --- |
| CC(=CC(F)F)C1CC1 + COC=O -> COC(=O)C(=CC(F)F)C1CC1 + C | reverse of the exchange of groups with methane | -28 |
| COC(=O)C(CC(F)F)C1CC1 -> COC(=O)C(=CC(F)F)C1CC1 + [H][H] | reverse of the hydrogenation of the C=C bond | 133 |
| COC(=O)C(C1CC1)C(Cl)C(F)F -> COC(=O)C(=CC(F)F)C1CC1 + Cl | reverse of the addition of hydrogen chloride to the C=C bond | 58 |
| COC(=O)C(=CC(F)(F)Cl)C1CC1 + Cl -> COC(=O)C(=CC(F)F)C1CC1 + ClCl | reverse of the chlorination of a saturated carbon | 115 |
| COC(=O)C1(C2CC2)CC=CCC1C(F)F -> COC(=O)C(=CC(F)F)C1CC1 + C=CC=C | reverse of the Diels-Alder reaction with 1,3-butadiene | 168 |
| COC(=O)C(C1CC1)C(Br)C(F)F -> COC(=O)C(=CC(F)F)C1CC1 + Br | reverse of the addition of hydrogen bromide to the C=C bond | 67 |
| CO + O=C(O)C(=CC(F)F)C1CC1 -> COC(=O)C(=CC(F)F)C1CC1 + O | reverse of the hydrolysis of the C(=O)-O bond | -21 |
| COC(=O)C(=CC(F)F)C(C)C -> COC(=O)C(=CC(F)F)C1CC1 + [H][H] | reverse of the opening of the three-membered ring with hydrogen | 154 |
| COC(=O)CC(CCl)C1CC1 -> COC(=O)C=C(CCl)C1CC1 + [H][H] | reverse of the hydrogenation of the C=C bond | 124 |
| COC(=O)C=C(CCl)C1CC1Cl + Cl -> COC(=O)C=C(CCl)C1CC1 + ClCl | reverse of the chlorination of a saturated carbon | 116 |
| COC(=O)CC(O)(CCl)C1CC1 -> COC(=O)C=C(CCl)C1CC1 + O | reverse of the addition of water to the C=C bond | 64 |
| COC(=O)C=C(CCl)C(C)C -> COC(=O)C=C(CCl)C1CC1 + [H][H] | reverse of the opening of the three-membered ring with hydrogen | 153 |
| CCl + COC(=O)C=C(C)C1CC1 -> COC(=O)C=C(CCl)C1CC1 + C | reverse of the exchange of groups with methane | -8 |
| COC(=O)C(Br)C(CCl)C1CC1 -> COC(=O)C=C(CCl)C1CC1 + Br | reverse of the addition of hydrogen bromide to the C=C bond | 58 |
| CCCC(=CC(=O)OC)CCl -> COC(=O)C=C(CCl)C1CC1 + [H][H] | reverse of the opening of the three-membered ring with hydrogen | 153 |
| COC(=O)C(Cl)C(CCl)C1CC1 -> COC(=O)C=C(CCl)C1CC1 + Cl | reverse of the addition of hydrogen chloride to the C=C bond | 47 |
| COC(=O)C1CC=CCC1(c1ccc([N+](=O)[O-])cc1)C1CC1 -> COC(=O)C=C(c1ccc([N+](=O)[O-])cc1)C1CC1 + C=CC=C | reverse of the Diels-Alder reaction with 1,3-butadiene | 140 |
| COC(=O)C(O)C(c1ccc([N+](=O)[O-])cc1)C1CC1 -> COC(=O)C=C(c1ccc([N+](=O)[O-])cc1)C1CC1 + O | reverse of the addition of water to the C=C bond | 37 |
| CC=C(c1ccc([N+](=O)[O-])cc1)C1CC1 + COC=O -> COC(=O)C=C(c1ccc([N+](=O)[O-])cc1)C1CC1 + C | reverse of the exchange of groups with methane | -38 |
| COC(=O)CC(Br)(c1ccc([N+](=O)[O-])cc1)C1CC1 -> COC(=O)C=C(c1ccc([N+](=O)[O-])cc1)C1CC1 + Br | reverse of the addition of hydrogen bromide to the C=C bond | 54 |
| COC(=O)C=C(c1ccc([N+](=O)[O-])cc1[N+](=O)[O-])C1CC1 + O -> COC(=O)C=C(c1ccc([N+](=O)[O-])cc1)C1CC1 + O[N+](=O)[O-] | reverse of the nitration of the aromatic ring with nitric acid | 105 |
| CO + O=C(O)C=C(c1ccc([N+](=O)[O-])cc1)C1CC1 -> COC(=O)C=C(c1ccc([N+](=O)[O-])cc1)C1CC1 + O | reverse of the hydrolysis of the C(=O)-O bond | -21 |
| COC(=O)C=C(c1ccc([N+](=O)[O-])cc1)C1CC1Cl + Cl -> COC(=O)C=C(c1ccc([N+](=O)[O-])cc1)C1CC1 + ClCl | reverse of the chlorination of a saturated carbon | 117 |
| COC(=O)C=C(c1ccc(N)cc1)C1CC1 + 2 O -> COC(=O)C=C(c1ccc([N+](=O)[O-])cc1)C1CC1 + 3 [H][H] | reverse of the reduction of the nitro group with hydrogen | 459 |
| CC1CC1 + COCC=CC(C)C -> COCC(=CC(C)C)C1CC1 + C | reverse of the exchange of groups with methane | -19 |
| COCC(C1CC1)C(Br)C(C)C -> COCC(=CC(C)C)C1CC1 + Br | reverse of the addition of hydrogen bromide to the C=C bond | 75 |
| COCC(Cl)(CC(C)C)C1CC1 -> COCC(=CC(C)C)C1CC1 + Cl | reverse of the addition of hydrogen chloride to the C=C bond | 64 |
| COCC(C1CC1)C(Cl)C(C)C -> COCC(=CC(C)C)C1CC1 + Cl | reverse of the addition of hydrogen chloride to the C=C bond | 61 |
| COCC(=CC(C)C)C1(Cl)CC1 + Cl -> COCC(=CC(C)C)C1CC1 + ClCl | reverse of the chlorination of a saturated carbon | 125 |
| CC=C(COC)C1CC1 + CCC -> COCC(=CC(C)C)C1CC1 + C | reverse of the exchange of groups with methane | -18 |
| COCC(CC(C)C)C1CC1 -> COCC(=CC(C)C)C1CC1 + [H][H] | reverse of the hydrogenation of the C=C bond | 120 |
| COCC(C1CC1)C(O)C(C)C -> COCC(=CC(C)C)C1CC1 + O | reverse of the addition of water to the C=C bond | 49 |
| COCC1(C2CC2)CC=CCC1CC(=O)O -> COCC(=CCC(=O)O)C1CC1 + C=CC=C | reverse of the Diels-Alder reaction with 1,3-butadiene | 158 |
| COCC(Br)(CCC(=O)O)C1CC1 -> COCC(=CCC(=O)O)C1CC1 + Br | reverse of the addition of hydrogen bromide to the C=C bond | 79 |
| CC=C(COC)C1CC1 + O=C=O -> COCC(=CCC(=O)O)C1CC1 | reverse of the loss of carbon dioxide | 25 |
| COCC(C(O)CC(=O)O)C1CC1 -> COCC(=CCC(=O)O)C1CC1 + O | reverse of the addition of water to the C=C bond | 44 |
| COCC(C(Br)CC(=O)O)C1CC1 -> COCC(=CCC(=O)O)C1CC1 + Br | reverse of the addition of hydrogen bromide to the C=C bond | 68 |
| COCC(CCC(=O)O)C1CC1 -> COCC(=CCC(=O)O)C1CC1 + [H][H] | reverse of the hydrogenation of the C=C bond | 120 |
| CNC(=O)CC=C(COC)C1CC1 + O -> COCC(=CCC(=O)O)C1CC1 + CN | reverse of the condensation of the acid with methylamine | 34 |
| CCCC(=CCC(=O)O)COC -> COCC(=CCC(=O)O)C1CC1 + [H][H] | reverse of the opening of the three-membered ring with hydrogen | 153 |
| CC1CC1 + COCC=CCN -> COCC(=CCN)C1CC1 + C | reverse of the exchange of groups with methane | -18 |
| COCC(=CC(N)Cl)C1CC1 + Cl -> COCC(=CCN)C1CC1 + ClCl | reverse of the chlorination of a saturated carbon | 149 |
| COCC(C(Cl)CN)C1CC1 -> COCC(=CCN)C1CC1 + Cl | reverse of the addition of hydrogen chloride to the C=C bond | 75 |
| COC(Cl)C(=CCN)C1CC1 + Cl -> COCC(=CCN)C1CC1 + ClCl | reverse of the chlorination of a saturated carbon | 142 |
| COCC(CCN)C1CC1 -> COCC(=CCN)C1CC1 + [H][H] | reverse of the hydrogenation of the C=C bond | 121 |
| COCC(C(O)CN)C1CC1 -> COCC(=CCN)C1CC1 + O | reverse of the addition of water to the C=C bond | 57 |
| COCC(Cl)(CCN)C1CC1 -> COCC(=CCN)C1CC1 + Cl | reverse of the addition of hydrogen chloride to the C=C bond | 70 |
| COCC(=CCN)C(C)C -> COCC(=CCN)C1CC1 + [H][H] | reverse of the opening of the three-membered ring with hydrogen | 155 |
| COCC(O)(Cc1ccc(C(F)(F)F)cc1)C1CC1 -> COCC(=Cc1ccc(C(F)(F)F)cc1)C1CC1 + O | reverse of the addition of water to the C=C bond | 53 |
| COCC(=Cc1ccc(C(F)(F)F)cc1)C(C)C -> COCC(=Cc1ccc(C(F)(F)F)cc1)C1CC1 + [H][H] | reverse of the opening of the three-membered ring with hydrogen | 154 |
| COCC(C1CC1)C(Br)c1ccc(C(F)(F)F)cc1 -> COCC(=Cc1ccc(C(F)(F)F)cc1)C1CC1 + Br | reverse of the addition of hydrogen bromide to the C=C bond | 64 |
| COCC(Br)(C1CC1)C(Br)c1ccc(C(F)(F)F)cc1 -> COCC(=Cc1ccc(C(F)(F)F)cc1)C1CC1 + BrBr | reverse of the addition of bromine to the C=C bond | 112 |
| CCOC + FC(F)(F)c1ccc(C=CC2CC2)cc1 -> COCC(=Cc1ccc(C(F)(F)F)cc1)C1CC1 + C | reverse of the exchange of groups with methane | -13 |
| COCC1(C2CC2)CC=CCC1c1ccc(C(F)(F)F)cc1 -> COCC(=Cc1ccc(C(F)(F)F)cc1)C1CC1 + C=CC=C | reverse of the Diels-Alder reaction with 1,3-butadiene | 159 |
| FC(F)(F)c1ccc(C=C(COCCl)C2CC2)cc1 + Cl -> COCC(=Cc1ccc(C(F)(F)F)cc1)C1CC1 + ClCl | reverse of the chlorination of a saturated carbon | 137 |
| CCCC(=Cc1ccc(C(F)(F)F)cc1)COC -> COCC(=Cc1ccc(C(F)(F)F)cc1)C1CC1 + [H][H] | reverse of the opening of the three-membered ring with hydrogen | 153 |
| COCC(=Cc1ccccc1[N+](=O)[O-])C1CC1 + O -> COCC(=Cc1ccccc1)C1CC1 + O[N+](=O)[O-] | reverse of the nitration of the aromatic ring with nitric acid | 119 |
| COCC(Br)(C1CC1)C(Br)c1ccccc1 -> COCC(=Cc1ccccc1)C1CC1 + BrBr | reverse of the addition of bromine to the C=C bond | 113 |
| COCC(C1CC1)C(Cl)c1ccccc1 -> COCC(=Cc1ccccc1)C1CC1 + Cl | reverse of the addition of hydrogen chloride to the C=C bond | 58 |
| COCC(Cc1ccccc1)C1CC1 -> COCC(=Cc1ccccc1)C1CC1 + [H][H] | reverse of the hydrogenation of the C=C bond | 119 |
| COCC(=Cc1ccccc1)C1(Cl)CC1 + Cl -> COCC(=Cc1ccccc1)C1CC1 + ClCl | reverse of the chlorination of a saturated carbon | 125 |
| C=C(COC)C1CC1 + Cc1ccccc1 -> COCC(=Cc1ccccc1)C1CC1 + C | reverse of the exchange of groups with methane | -22 |
| COCC(=Cc1cccc(Cl)c1)C1CC1 + Cl -> COCC(=Cc1ccccc1)C1CC1 + ClCl | reverse of the chlorination of the aromatic ring | 125 |
| COCC(C1CC1)C(O)c1ccccc1 -> COCC(=Cc1ccccc1)C1CC1 + O | reverse of the addition of water to the C=C bond | 43 |
| COc1ccc(C(Br)(CCl)C2CC2)cc1 -> COc1ccc(C(=CCl)C2CC2)cc1 + Br | reverse of the addition of hydrogen bromide to the C=C bond | 62 |
| COc1ccc(C(=CCl)C2CC2)cc1[N+](=O)[O-] + O -> COc1ccc(C(=CCl)C2CC2)cc1 + O[N+](=O)[O-] | reverse of the nitration of the aromatic ring with nitric acid | 103 |
| COc1ccc(C(=CCl)C(C)C)cc1 -> COc1ccc(C(=CCl)C2CC2)cc1 + [H][H] | reverse of the opening of the three-membered ring with hydrogen | 152 |
| COc1ccc(C(C(Cl)Br)C2CC2)cc1 -> COc1ccc(C(=CCl)C2CC2)cc1 + Br | reverse of the addition of hydrogen bromide to the C=C bond | 48 |
| COc1ccc(C(=CCl)C2CC2)cc1Cl + Cl -> COc1ccc(C(=CCl)C2CC2)cc1 + ClCl | reverse of the chlorination of the aromatic ring | 116 |
| CC1CC1 + COc1ccc(C=CCl)cc1 -> COc1ccc(C(=CCl)C2CC2)cc1 + C | reverse of the exchange of groups with methane | -20 |
| CCCC(=CCl)c1ccc(OC)cc1 -> COc1ccc(C(=CCl)C2CC2)cc1 + [H][H] | reverse of the opening of the three-membered ring with hydrogen | 155 |
| COc1ccc(C(Br)(C(Cl)Br)C2CC2)cc1 -> COc1ccc(C(=CCl)C2CC2)cc1 + BrBr | reverse of the addition of bromine to the C=C bond | 79 |
| COc1ccc(C(Br)(C2CC2)C(Br)[N+](=O)[O-])cc1 -> COc1ccc(C(=C[N+](=O)[O-])C2CC2)cc1 + BrBr | reverse of the addition of bromine to the C=C bond | 78 |
| CCCC(=C[N+](=O)[O-])c1ccc(OC)cc1 -> COc1ccc(C(=C[N+](=O)[O-])C2CC2)cc1 + [H][H] | reverse of the opening of the three-membered ring with hydrogen | 155 |
| COc1ccc(C(=C[N+](=O)[O-])C2CC2)cc1[N+](=O)[O-] + O -> COc1ccc(C(=C[N+](=O)[O-])C2CC2)cc1 + O[N+](=O)[O-] | reverse of the nitration of the aromatic ring with nitric acid | 99 |
| COc1ccc(C(=CN)C2CC2)cc1 + 2 O -> COc1ccc(C(=C[N+](=O)[O-])C2CC2)cc1 + 3 [H][H] | reverse of the reduction of the nitro group with hydrogen | 465 |
| COc1ccc(C(=C[N+](=O)[O-])C2CC2)c([N+](=O)[O-])c1 + O -> COc1ccc(C(=C[N+](=O)[O-])C2CC2)cc1 + O[N+](=O)[O-] | reverse of the nitration of the aromatic ring with nitric acid | 112 |
| COc1ccc(C(C2CC2)C(Br)[N+](=O)[O-])cc1 -> COc1ccc(C(=C[N+](=O)[O-])C2CC2)cc1 + Br | reverse of the addition of hydrogen bromide to the C=C bond | 52 |
| COc1ccc(C(C2CC2)C(O)[N+](=O)[O-])cc1 -> COc1ccc(C(=C[N+](=O)[O-])C2CC2)cc1 + O | reverse of the addition of water to the C=C bond | 61 |
| COc1ccc(C)cc1 + O=[N+]([O-])C=CC1CC1 -> COc1ccc(C(=C[N+](=O)[O-])C2CC2)cc1 + C | reverse of the exchange of groups with methane | -21 |
| CC=C(C1CC1)P(C)C + FC(F)F -> CP(C)C(=CC(F)(F)F)C1CC1 + C | reverse of the exchange of groups with methane | -23 |
| C=C(C1CC1)P(C)C + CC(F)(F)F -> CP(C)C(=CC(F)(F)F)C1CC1 + C | reverse of the exchange of groups with methane | 7 |
| CC(C)C(=CC(F)(F)F)P(C)C -> CP(C)C(=CC(F)(F)F)C1CC1 + [H][H] | reverse of the opening of the three-membered ring with hydrogen | 148 |
| CP(C)C(Br)(CC(F)(F)F)C1CC1 -> CP(C)C(=CC(F)(F)F)C1CC1 + Br | reverse of the addition of hydrogen bromide to the C=C bond | 71 |
| CP(C)C(Cl)(CC(F)(F)F)C1CC1 -> CP(C)C(=CC(F)(F)F)C1CC1 + Cl | reverse of the addition of hydrogen chloride to the C=C bond | 58 |
| CP(C)C(O)(CC(F)(F)F)C1CC1 -> CP(C)C(=CC(F)(F)F)C1CC1 + O | reverse of the addition of water to the C=C bond | 42 |
| CP(C)C(C1CC1)C(O)C(F)(F)F -> CP(C)C(=CC(F)(F)F)C1CC1 + O | reverse of the addition of water to the C=C bond | 41 |
| CP(C)C(CC(F)(F)F)C1CC1 -> CP(C)C(=CC(F)(F)F)C1CC1 + [H][H] | reverse of the hydrogenation of the C=C bond | 128 |
| CP(C)CC(O)(C(N)=O)C1CC1 -> CP(C)C=C(C(N)=O)C1CC1 + O | reverse of the addition of water to the C=C bond | 56 |
| CP(C=C(C(N)=O)C1CC1)CCl + Cl -> CP(C)C=C(C(N)=O)C1CC1 + ClCl | reverse of the chlorination of a saturated carbon | 109 |
| CC(C)C(=CP(C)C)C(N)=O -> CP(C)C=C(C(N)=O)C1CC1 + [H][H] | reverse of the opening of the three-membered ring with hydrogen | 149 |
| CP(C)C=C(C(N)=O)C1CC1Cl + Cl -> CP(C)C=C(C(N)=O)C1CC1 + ClCl | reverse of the chlorination of a saturated carbon | 122 |
| CC(=CP(C)C)C1CC1 + NC=O -> CP(C)C=C(C(N)=O)C1CC1 + C | reverse of the exchange of groups with methane | -34 |
| CP(C)CC(C(N)=O)C1CC1 -> CP(C)C=C(C(N)=O)C1CC1 + [H][H] | reverse of the hydrogenation of the C=C bond | 113 |
| CP(C)C(Cl)C(C(N)=O)C1CC1 -> CP(C)C=C(C(N)=O)C1CC1 + Cl | reverse of the addition of hydrogen chloride to the C=C bond | 53 |
| CP(C)CC(Cl)(C(N)=O)C1CC1 -> CP(C)C=C(C(N)=O)C1CC1 + Cl | reverse of the addition of hydrogen chloride to the C=C bond | 52 |